A relaxed molecule, calculated positions (Å). Atoms in no particular order

atom x y z
C1 0.10 -2.52 3.62
C2 -0.05 0.97 -1.42
C3 0.26 -0.18 0.77
H4 -0.60 -3.19 3.12
C5 -0.05 -1.28 1.66
S6 0.96 2.33 -1.10
C7 -0.58 1.05 -2.68
H8 -0.75 -2.04 1.28
H9 1.00 -3.07 3.88
H10 -0.96 -0.87 -0.79
N11 0.47 -1.37 2.82
C12 0.67 2.99 -2.65
H13 -1.25 0.29 -3.08
H14 1.12 3.92 -2.93
C15 -0.17 2.21 -3.39
H16 0.94 0.57 1.15
C17 -0.28 -0.09 -0.46
H18 -0.49 2.45 -4.39
H19 -0.34 -2.17 4.56

Bonds of each atom but hydrogen, with their lengths:
C1: H4 1.09, H9 1.09, N11 1.45, H19 1.10
C2: S6 1.72, C7 1.37, C17 1.45
C3: C5 1.45, H16 1.08, C17 1.35
C5: C3 1.45, H8 1.10, N11 1.27
S6: C2 1.72, C12 1.71
C7: C2 1.37, H13 1.09, C15 1.42
N11: C1 1.45, C5 1.27
C12: S6 1.71, H14 1.07, C15 1.36
C15: C7 1.42, C12 1.36, H18 1.08
C17: C2 1.45, C3 1.35, H10 1.09

Double bonds: C3=C17, C5=N11
Aromatic bonds: C2:S6, C2:C7, S6:C12, C7:C15, C12:C15

SMILES: C/N=C/C=C/c1cccs1

Atoms in the order of the SMILES: C1, N11, C5, C3, C17, C2, C7, C15, C12, S6